Isomers, computed (gas phase, 298.15 K):

C14H13FN2 (±1.1 kJ/mol):

isomer	relative enthalpy (kJ/mol)
Nc1ccc([C@H]2N[C@H]2c2ccc(F)cc2)cc1	0.0
Nc1ccc([C@H]2N[C@@H]2c2ccc(F)cc2)cc1	3.9

C9H12O3S (±1 kJ/mol):

isomer	relative enthalpy (kJ/mol)
C#CC/C=C\O[C@H](C=C)S(C)(=O)=O	0.0
C#CC/C=C/O[C@H](C=C)S(C)(=O)=O	2.6

C7H7BN4O2S (±1 kJ/mol):

isomer	relative enthalpy (kJ/mol)
OB(O)c1cncn1/C=C/c1ncsn1	0.0
OB(O)c1cncn1/C=C\c1ncsn1	10.0

C9H19NO3 (±2 kJ/mol):

isomer	relative enthalpy (kJ/mol)
CCO[C@H]1CNCC[C@H](O)[C@@H]1CO	0.0
CCOCCOC[C@H]1CCNCO1	72.4
CCO[C@H]1COC[C@H](N(C)C)OC1	90.7

C6H13NO2Si (±0.8 kJ/mol):

isomer	relative enthalpy (kJ/mol)
CN(C)/C=C/C(=O)OC[SiH3]	0.0
CN(C)/C=C\C(=O)OC[SiH3]	23.6

C17H32N4O (±1.3 kJ/mol):

isomer	relative enthalpy (kJ/mol)
CC(C)[C@]1(CC(=O)[C@H]2CCNC2)NCN[C@@H]2NCCCC[C@H]21	0.0
CC(C)[C@]1(CC(=O)[C@H]2CCNC2)NCN[C@@H]2NCCCC[C@@H]21	16.0
CC(C)[C@]1(CC(=O)[C@@H]2CCNC2)NCN[C@H]2NCCCC[C@H]21	18.9
CC(C)[C@]1(CC(=O)[C@H]2CCNC2)NCN[C@H]2NCCCC[C@@H]21	19.1

C7H7Cl2F5O2S (±1.1 kJ/mol):

isomer	relative enthalpy (kJ/mol)
C[C@]1(OC(F)(F)F)C[C@H](C(F)F)SC(Cl)(Cl)O1	0.0
C[C@]1(OC(F)(F)F)C[C@@H](C(F)F)SC(Cl)(Cl)O1	3.9

C11H18Si (±0.9 kJ/mol):

isomer	relative enthalpy (kJ/mol)
C#CC[C@H]1C[C@@H]1/C=C\[Si](C)(C)C	0.0
C#CC[C@H]1C[C@H]1/C=C/[Si](C)(C)C	1.1
C#CC[C@H]1C[C@@H]1/C=C/[Si](C)(C)C	2.6
C#CC[C@H]1C[C@H]1/C=C\[Si](C)(C)C	8.0